Geometry of N[C@@H](O)C(=O)CC(F)F, C4H7F2NO2 (computed, gas phase, Å, at the energy minimum)

16
C4H7F2NO2
H 0.9337 -1.0042 2.4541
C 0.4229 -0.3376 -0.1433
F -0.8102 -1.8636 2.0514
C -0.2712 0.1962 1.0830
H -1.1464 -0.3827 -1.5682
C -0.1444 0.0558 -1.5039
O 0.6646 -0.4639 -2.5211
H -0.8376 1.7480 -2.3602
C -0.0983 -0.7243 2.2605
H 0.6045 1.9245 -1.6315
F -0.6058 -0.1351 3.3738
H 1.3519 -0.9849 -2.0835
H -1.3303 0.3603 0.8943
H 0.1644 1.1684 1.3175
O 1.4060 -1.0426 -0.0791
N -0.3039 1.4857 -1.5437

Rotational constants (GHz): 3.331, 0.826, 0.738